# Bonds broken and formed, calculated (gas phase, 298.15 K, bond dissociation enthalpies in kJ/mol, machine-learned potential, ±2 kJ/mol)

CC(=O)c1ccc(C#N)nn1 + hydrogen peroxide, OO -> N#CO + CC(=O)c1ccc(O)nn1: ΔH -246.6 kJ/mol
  broken: C-C in CC(=O)c1ccc(C#N)nn1 524.3, O-O in hydrogen peroxide, OO 209.5
  formed: C-O in N#CO 491.9, C-O in CC(=O)c1ccc(O)nn1 488.5

C=CCSC=CC + hydrogen sulfide, S -> methanethiol, CS + C=CCSC=C: ΔH 30.8 kJ/mol
  broken: C-C in C=CCSC=CC 425.9, S-H in hydrogen sulfide, S 380.5
  formed: C-S in methanethiol, CS 311.1, C-H in C=CCSC=C 464.5

C#Cc1cc(CN)cc(C(F)(F)F)n1 + ammonia, N -> aminoacetylene, C#CN + NCc1ccnc(C(F)(F)F)c1: ΔH 49.2 kJ/mol
  broken: C-C in C#Cc1cc(CN)cc(C(F)(F)F)n1 558.6, N-H in ammonia, N 448.6
  formed: C-N in aminoacetylene, C#CN 505.5, C-H in NCc1ccnc(C(F)(F)F)c1 452.5

COCC(O)C(=O)CO + hydrogen peroxide, OO -> water, O + COC(O)C(O)C(=O)CO: ΔH -306.4 kJ/mol
  broken: H-C in COCC(O)C(=O)CO 399.9, O-O in hydrogen peroxide, OO 209.5
  formed: H-O in water, O 496.4, C-O in COC(O)C(O)C(=O)CO 419.4